Calculated bond strengths (isolated molecules, 298.15 K, from a machine-learned potential, ±2 kJ/mol):

OCc1cc(S)oc1-c1ccccc1:

| bond | radicals formed | bond dissociation enthalpy (kJ/mol) |
| --- | --- | --- |
| S-H | OCc1cc([S])oc1-c1ccccc1 + [H] (hydrogen atom) | 295.7 |
| C-O | [OH] (hydroxyl radical) + [CH2]c1cc(S)oc1-c1ccccc1 | 340.8 |
| C-H | O[CH]c1cc(S)oc1-c1ccccc1 + [H] (hydrogen atom) | 354.1 |
| C-S | OCc1c[c]oc1-c1ccccc1 + [SH] (sulfanyl radical) | 397.8 |
| C-C | [CH2]O + Sc1c[c]c(-c2ccccc2)o1 | 442.8 |
| O-H | [O]Cc1cc(S)oc1-c1ccccc1 + [H] (hydrogen atom) | 447.1 |
| C-H | OCc1cc(S)oc1-c1c[c]ccc1 + [H] (hydrogen atom) | 471.7 |
| C-H | OCc1cc(S)oc1-c1cc[c]cc1 + [H] (hydrogen atom) | 472.4 |
| C-H | OCc1cc(S)oc1-c1[c]cccc1 + [H] (hydrogen atom) | 475.1 |
| C-H | OCc1[c]c(S)oc1-c1ccccc1 + [H] (hydrogen atom) | 502.4 |
| C-C | OCc1[c]oc(S)c1 + [c]1ccccc1 (phenyl radical) | 533.2 |

OCc1oc(Cl)cc1Br:

| bond | radicals formed | bond dissociation enthalpy (kJ/mol) |
| --- | --- | --- |
| C-O | [OH] (hydroxyl radical) + [CH2]c1oc(Cl)cc1Br | 318.1 |
| C-H | O[CH]c1oc(Cl)cc1Br + [H] (hydrogen atom) | 335.4 |
| C-Br | OCc1[c]cc(Cl)o1 + [Br] (bromine atom) | 361.8 |
| C-Cl | OCc1o[c]cc1Br + [Cl] (chlorine atom) | 421.7 |
| O-H | [O]Cc1oc(Cl)cc1Br + [H] (hydrogen atom) | 445.9 |
| C-C | [CH2]O + Clc1cc(Br)[c]o1 | 463.1 |
| C-H | OCc1oc(Cl)[c]c1Br + [H] (hydrogen atom) | 512.3 |

Oc1cc(Cc2ccccc2)oc1C(F)(F)F:

| bond | radicals formed | bond dissociation enthalpy (kJ/mol) |
| --- | --- | --- |
| C-H | Oc1cc([CH]c2ccccc2)oc1C(F)(F)F + [H] (hydrogen atom) | 337.0 |
| O-H | [O]c1cc(Cc2ccccc2)oc1C(F)(F)F + [H] (hydrogen atom) | 359.0 |
| C-C | [CH2]c1cc(O)c(C(F)(F)F)o1 + [c]1ccccc1 (phenyl radical) | 369.4 |
| C-C | Oc1c[c]oc1C(F)(F)F + [CH2]c1ccccc1 (benzyl radical) | 423.8 |
| C-H | Oc1cc(Cc2c[c]ccc2)oc1C(F)(F)F + [H] (hydrogen atom) | 472.0 |
| C-H | Oc1cc(Cc2[c]cccc2)oc1C(F)(F)F + [H] (hydrogen atom) | 472.6 |
| C-H | Oc1cc(Cc2cc[c]cc2)oc1C(F)(F)F + [H] (hydrogen atom) | 473.0 |
| C-O | [OH] (hydroxyl radical) + FC(F)(F)c1[c]cc(Cc2ccccc2)o1 | 486.1 |
| C-C | Oc1[c]oc(Cc2ccccc2)c1 + F[C](F)F | 495.0 |
| C-F | Oc1cc(Cc2ccccc2)oc1[C](F)F + [F] (fluorine atom) | 498.2 |
| C-H | Oc1[c]c(Cc2ccccc2)oc1C(F)(F)F + [H] (hydrogen atom) | 510.7 |